**Computed effects of one substituent (isolated molecules, 298.15 K, machine-learned potential, ±0.02 eV)**

Addition of hydrogen cyanide to the carbonyl group with C#N

substituent,molecule,product,reaction enthalpy (eV)
dihydroxyboryl,O=C(B(O)O)C1CO1,N#CC(O)(B(O)O)C1CO1,-0.770
hydroxymethyl,O=C(CO)C1CO1,N#CC(O)(CO)C1CO1,-0.494
cyclobutyl,O=C(C1CCC1)C1CO1,N#CC(O)(C1CCC1)C1CO1,-0.556
isopropyl,CC(C)C(=O)C1CO1,CC(C)C(O)(C#N)C1CO1,-0.516
ethynyl,C#CC(=O)C1CO1,C#CC(O)(C#N)C1CO1,-0.372

Bond dissociation enthalpy

substituent,molecule,product,bond dissociation enthalpy (eV)
difluoromethyl,CC(=O)OC(CN(C)C)C(F)F,CC(=O)O[C](CN(C)C)C(F)F + [H],4.286
cyanomethyl,CC(=O)OC(CC#N)CN(C)C,CC(=O)O[C](CC#N)CN(C)C + [H],4.325
4-aminophenyl,CC(=O)OC(CN(C)C)c1ccc(N)cc1,CC(=O)O[C](CN(C)C)c1ccc(N)cc1 + [H],3.802
4-cyanophenyl,CC(=O)OC(CN(C)C)c1ccc(C#N)cc1,CC(=O)O[C](CN(C)C)c1ccc(C#N)cc1 + [H],3.753
phenyl,CC(=O)OC(CN(C)C)c1ccccc1,CC(=O)O[C](CN(C)C)c1ccccc1 + [H],3.816

substituent,molecule,product,bond dissociation enthalpy (eV)
methyl,C=CC(O)CC,C=CC(O)[CH]C + [H],4.325
methylsulfonyl,C=CC(O)CS(C)(=O)=O,C=CC(O)[CH]S(C)(=O)=O + [H],4.445
ethynyl,C#CCC(O)C=C,C#C[CH]C(O)C=C + [H],3.952
fluoromethyl,C=CC(O)CCF,C=CC(O)[CH]CF + [H],4.428
phenyl,C=CC(O)Cc1ccccc1,C=CC(O)[CH]c1ccccc1 + [H],3.937